## Computed acidities (isolated molecules, 298.15 K, ±0.5 kcal/mol)

### CC(C)C1CC(=O)N(C2CC2)C1

ion formed,atom,deprotonation enthalpy (kcal/mol)
CC(C)C1[CH-]C(=O)N(C2CC2)C1,C,372.3

### CC(C)C1CC(=O)N(Cc2ccccc2)C1

ion formed,atom,deprotonation enthalpy (kcal/mol)
CC(C)C1[CH-]C(=O)N(Cc2ccccc2)C1,C,370.2

### CC(C)C1CC(=O)N(Cl)C1

ion formed,atom,deprotonation enthalpy (kcal/mol)
CC(C)C1[CH-]C(=O)N(Cl)C1,C,361.6